Calculated conformers (isolated molecules, atoms numbered as in the SMILES, hydrogens last, machine-learned potential, ±0.004 eV)

**C=C(C)CC(=O)/C=C\c1ccncc1**

conformer: shape | energy above the lowest (eV)
- 1: C1-C2-C4-C5 -103°; C2-C4-C5-O6 -87°; C4-C5-C7-C8 55°; C7-C8-C9-C10 38° | 0.000
- 2: C1-C2-C4-C5 116°; C2-C4-C5-O6 110°; C4-C5-C7-C8 -50°; C7-C8-C9-C10 137° | 0.017
- 3: C1-C2-C4-C5 -115°; C2-C4-C5-O6 -108°; C4-C5-C7-C8 175°; C7-C8-C9-C10 -36° | 0.027
- 4: C1-C2-C4-C5 -117°; C2-C4-C5-O6 -115°; C4-C5-C7-C8 -171°; C7-C8-C9-C10 28° | 0.027

**C=CC(=O)CBr**

- 1: C1-C2-C3-O4 1°; C2-C3-C5-Br6 63° | 0.000
- 2: C1-C2-C3-O4 -178°; C2-C3-C5-Br6 75° | 0.007
- 3: C1-C2-C3-O4 -180°; C2-C3-C5-Br6 180° | 0.065

**C=CC(=O)CCC(=O)O**

- 1: C1-C2-C3-O4 -180°; C2-C3-C5-C6 173°; C3-C5-C6-C7 -68°; C5-C6-C7-O8 -15°; C6-C7-O9-H17 179° | 0.000
- 2: C1-C2-C3-O4 3°; C2-C3-C5-C6 -176°; C3-C5-C6-C7 68°; C5-C6-C7-O8 19°; C6-C7-O9-H17 -179° | 0.014
- 3: C1-C2-C3-O4 -180°; C2-C3-C5-C6 179°; C3-C5-C6-C7 -180°; C5-C6-C7-O8 1°; C6-C7-O9-H17 -180° | 0.021
- 4: C1-C2-C3-O4 0°; C2-C3-C5-C6 180°; C3-C5-C6-C7 180°; C5-C6-C7-O8 0°; C6-C7-O9-H17 180° | 0.038
- 5: C1-C2-C3-O4 179°; C2-C3-C5-C6 179°; C3-C5-C6-C7 -62°; C5-C6-C7-O8 155°; C6-C7-O9-H17 -179° | 0.064

**C=CC(=O)CCC(C)=O**

- 1: C1-C2-C3-O4 179°; C2-C3-C5-C6 178°; C3-C5-C6-C7 -67°; C5-C6-C7-C8 150° | 0.000
- 2: C1-C2-C3-O4 180°; C2-C3-C5-C6 -180°; C3-C5-C6-C7 180°; C5-C6-C7-C8 -180° | 0.041
- 3: C1-C2-C3-O4 -1°; C2-C3-C5-C6 180°; C3-C5-C6-C7 -180°; C5-C6-C7-C8 -180° | 0.058